Calculated conformers of CN(C)[C@]1(N)CC[C@@H]([C@@H](O)c2ccnc(P(C)C)n2)C1 (isolated molecules, atoms numbered as in the SMILES, hydrogens last, from a machine-learned potential, ±0.004 eV)

{"conformer": "1", "shape": "C1-N2-C4-N5 62°; N2-C4-N5-H27 51°; C7-C8-C9-O10 62°; C8-C9-O10-H35 2°; C8-C9-C11-C12 -119°; hydrogen bond O10-H···N5 1.90 Å", "relative_energy_ev": 0.000}
{"conformer": "2", "shape": "C1-N2-C4-N5 68°; N2-C4-N5-H27 40°; C7-C8-C9-O10 60°; C8-C9-O10-H35 9°; C8-C9-C11-C12 -121°; hydrogen bond O10-H···N5 1.85 Å", "relative_energy_ev": 0.099}
{"conformer": "3", "shape": "C1-N2-C4-N5 64°; N2-C4-N5-H27 -58°; C7-C8-C9-O10 176°; C8-C9-O10-H35 85°; C8-C9-C11-C12 97°; hydrogen bond O10-H···N19 2.15 Å", "relative_energy_ev": 0.141}
{"conformer": "4", "shape": "C1-N2-C4-N5 164°; N2-C4-N5-H27 71°; C7-C8-C9-O10 177°; C8-C9-O10-H35 86°; C8-C9-C11-C12 97°; hydrogen bond O10-H···N19 2.15 Å", "relative_energy_ev": 0.228}